Bond dissociation enthalpies, calculated (gas phase, 298.15 K, from a machine-learned potential, ±1.9 kJ/mol):

**CC(=O)NCPCCl**

bond,radicals formed,bond dissociation enthalpy (kJ/mol)
C-C,methyl radical ([CH3]) + O=[C]NCPCCl,373
C-N,acetyl radical (C[C]=O) + [NH]CPCCl,398
C-N,CC([NH])=O + [CH2]PCCl,379
C-P,[CH2]NC(C)=O + [PH]CCl,276
C-P,CC(=O)NC[PH] + [CH2]Cl,296
C-Cl,[CH2]PCNC(C)=O + chlorine atom ([Cl]),329
C-H,[CH2]C(=O)NCPCCl + hydrogen atom ([H]),414
N-H,CC(=O)[N]CPCCl + hydrogen atom ([H]),433
C-H,CC(=O)N[CH]PCCl + hydrogen atom ([H]),369
P-H,CC(=O)NC[P]CCl + hydrogen atom ([H]),343
C-H,CC(=O)NCP[CH]Cl + hydrogen atom ([H]),394

**CCc1cc(C)[nH]n1**

bond,radicals formed,bond dissociation enthalpy (kJ/mol)
C-C,methyl radical ([CH3]) + [CH2]c1cc(C)[nH]n1,332
C-C,ethyl radical ([CH2]C) + Cc1c[c]n[nH]1,451
C-C,CCc1c[c][nH]n1 + methyl radical ([CH3]),463
C-H,[CH2]Cc1cc(C)[nH]n1 + hydrogen atom ([H]),425
C-H,C[CH]c1cc(C)[nH]n1 + hydrogen atom ([H]),372
C-H,CCc1[c]c(C)[nH]n1 + hydrogen atom ([H]),502
C-H,[CH2]c1cc(CC)n[nH]1 + hydrogen atom ([H]),375
N-H,CCC1=N[N]C(C)=C1 + hydrogen atom ([H]),428

**C=Cc1ccnnc1**

bond,radicals formed,bond dissociation enthalpy (kJ/mol)
C-C,vinyl radical ([CH]=C) + [c]1ccnnc1,480
C-H,[CH]=Cc1ccnnc1 + hydrogen atom ([H]),465
C-H,C=[C]c1ccnnc1 + hydrogen atom ([H]),431
C-H,C=Cc1[c]cnnc1 + hydrogen atom ([H]),464
C-H,C=Cc1c[c]nnc1 + hydrogen atom ([H]),456
C-H,C=Cc1[c]nncc1 + hydrogen atom ([H]),449

**CCOc1ccsc1**

bond,radicals formed,bond dissociation enthalpy (kJ/mol)
C-C,methyl radical ([CH3]) + [CH2]Oc1ccsc1,374
C-O,ethyl radical ([CH2]C) + [O]c1ccsc1,267
C-O,CC[O] + [c]1ccsc1,431
C-H,[CH2]COc1ccsc1 + hydrogen atom ([H]),430
C-H,C[CH]Oc1ccsc1 + hydrogen atom ([H]),404
C-H,CCOc1[c]csc1 + hydrogen atom ([H]),488
C-H,CCOc1c[c]sc1 + hydrogen atom ([H]),492
C-H,CCOc1[c]scc1 + hydrogen atom ([H]),496

**CC1NCCC1C=NO**

bond,radicals formed,bond dissociation enthalpy (kJ/mol)
C-C,methyl radical ([CH3]) + ON=CC1[CH]NCC1,343
C-C,CC1[CH]CCN1 + [CH]=NO,399
N-O,CC1NCCC1C=[N] + hydroxyl radical ([OH]),260
C-H,[CH2]C1NCCC1C=NO + hydrogen atom ([H]),427
C-H,C[C]1NCCC1C=NO + hydrogen atom ([H]),377
N-H,CC1[N]CCC1C=NO + hydrogen atom ([H]),386
C-H,CC1N[CH]CC1C=NO + hydrogen atom ([H]),379
C-H,CC1NC[CH]C1C=NO + hydrogen atom ([H]),411
C-H,CC1NCC[C]1C=NO + hydrogen atom ([H]),349
C-H,CC1NCCC1[C]=NO + hydrogen atom ([H]),436
O-H,CC1NCCC1C=N[O] + hydrogen atom ([H]),356

**O=C(O)CC[N+](=O)[O-]**

bond,radicals formed,bond dissociation enthalpy (kJ/mol)
C-O,O=[C]CC[N+](=O)[O-] + hydroxyl radical ([OH]),464
C-C,O=[C]O + [CH2]C[N+](=O)[O-],392
C-C,[CH2]C(=O)O + [CH2][N+](=O)[O-],362
O-H,[O]C(=O)CC[N+](=O)[O-] + hydrogen atom ([H]),467
C-H,O=C(O)[CH]C[N+](=O)[O-] + hydrogen atom ([H]),407
C-H,O=C(O)C[CH][N+](=O)[O-] + hydrogen atom ([H]),414
C-N,[CH2]CC(=O)O + O=[N+][O-],256